## Isomers, computed (gas phase, 298.15 K)

### C6H15NS2 (±1.7 kJ/mol)

isomer	ΔH relative to the lowest isomer listed (kJ/mol)
CC(C)(C)CSSCN	0
CC(C)CSSCCN	11
CSCC[C@H](CN)CS	48
CCCSSCN(C)C	58

### C4H8N2OS (±0.8 kJ/mol)

isomer	ΔH relative to the lowest isomer listed (kJ/mol)
C1N[C@H]2COS[C@H]2N1	0
C1N[C@H]2SOC[C@@H]2N1	84

### C8H9NOS2 (±2 kJ/mol)

isomer	ΔH relative to the lowest isomer listed (kJ/mol)
O=C(CS)SCc1ccncc1	0
CSCC(=O)/N=C/c1cccs1	40
CS[C@H]1C(=O)N[C@@H]1c1cccs1	44
S=C(Cc1ccncc1)OCS	51

### C14H20N2O7S (±1.4 kJ/mol)

isomer	ΔH relative to the lowest isomer listed (kJ/mol)
O=C(CCC(=O)[C@]12NCC[C@H]1OCCS[C@@H]2[N+](=O)[O-])[C@H]1COCO1	0
O=C(CCC(=O)[C@]12NCC[C@H]1OCCS[C@@H]2[N+](=O)[O-])[C@@H]1COCO1	0
O=C(CCC(=O)[C@]12NCC[C@@H]1OCCS[C@H]2[N+](=O)[O-])[C@H]1COCO1	9
O=C(CCC(=O)[C@]12NCC[C@H]1OCCS[C@H]2[N+](=O)[O-])[C@H]1COCO1	15

### C10H14O4 (±1 kJ/mol)

isomer	ΔH relative to the lowest isomer listed (kJ/mol)
CC(=O)OC(=O)/C=C/[C@H](O)C1CCC1	0
CC(=O)OC(=O)/C=C\[C@H](O)C1CCC1	3

### C9H17N3 (±0.9 kJ/mol)

isomer	ΔH relative to the lowest isomer listed (kJ/mol)
C1C[C@H]2CN[C@H]3CNC[C@@H]3[C@H]2N1	0
C1C[C@H]2CN[C@@H]3CNC[C@H]3[C@H]2N1	1
C1C[C@H]2CN[C@H]3CNC[C@H]3[C@@H]2N1	8
C1C[C@H]2CN[C@H]3CNC[C@@H]3[C@@H]2N1	49

### C6H10O4 (±0.8 kJ/mol)

isomer	ΔH relative to the lowest isomer listed (kJ/mol)
CC(=O)O[C@H]1CO[C@H](O)C1	0
CC(=O)O[C@H]1CO[C@@H](O)C1	3

### C6H10O2S (±0.8 kJ/mol)

isomer	ΔH relative to the lowest isomer listed (kJ/mol)
CSC/C=C/CC(=O)O	0
CSC/C=C\CC(=O)O	6